Dissociation curves, calculated (gas phase, molecules kept rigid in the shapes that they have in contact, zero with the same shapes far apart, machine-learned potential, ±0.1 kcal/mol)

**FC/C=C/CCl and F, F···H**

distance (Å): energy (kcal/mol)
- 1.36: -0.5
- 1.56: -5.5
- 1.76: -6.5
- 1.96: -6.0
- 2.16: -5.2
- 2.46: -3.8
- 2.76: -2.8
- 3.26: -1.7
- 3.76: -1.1
- 4.76: -0.4
- 5.76: -0.2
- 7.76: 0.0

**[SiH3]CCCCl and CC=O, Cl···C**

- 2.92: -2.3
- 3.12: -4.1
- 3.32: -4.6
- 3.52: -4.3
- 3.72: -3.8
- 4.02: -3.0
- 4.32: -2.3
- 4.82: -1.5
- 5.32: -1.0
- 6.32: -0.5
- 7.32: -0.3
- 9.32: -0.1

**C[C@@H](O)Cl and CC=O, H···O**

- 1.42: -3.3
- 1.62: -8.4
- 1.82: -9.5
- 2.02: -8.9
- 2.22: -7.8
- 2.52: -6.0
- 2.82: -4.5
- 3.32: -2.8
- 3.82: -1.8
- 4.82: -0.8
- 5.82: -0.4
- 7.82: -0.2

**N/C=C/C=O and COC=O, H···O**

- 1.70: -3.5
- 1.90: -6.6
- 2.10: -7.3
- 2.30: -6.9
- 2.50: -6.2
- 2.80: -5.0
- 3.10: -4.0
- 3.60: -2.7
- 4.10: -1.9
- 5.10: -1.0
- 6.10: -0.5
- 8.10: -0.2

**CBr and OCCO, Br···C**

- 3.48: -2.0
- 3.68: -3.8
- 3.88: -4.2
- 4.08: -4.0
- 4.28: -3.5
- 4.58: -2.7
- 4.88: -2.1
- 5.38: -1.3
- 5.88: -0.9
- 6.88: -0.4
- 7.88: -0.2
- 9.88: -0.1

**CO[SiH2]O and CBr, H···Br**

- 2.15: -1.5
- 2.35: -3.7
- 2.55: -4.2
- 2.75: -4.0
- 2.95: -3.4
- 3.25: -2.6
- 3.55: -1.9
- 4.05: -1.1
- 4.55: -0.7
- 5.55: -0.3
- 6.55: -0.1
- 8.55: 0.0